# Electron affinities of radicals, computed (gas phase, 298.15 K, from a machine-learned potential, ±3 kJ/mol)

radical	anion	electron affinity (kJ/mol)
CC(=O)[CH]C=Cc1cccc(OC(C)=O)c1	CC(=O)[CH-]C=Cc1cccc(OC(C)=O)c1	203.2
[CH2]C(=O)CC=Cc1cccc(OC(C)=O)c1	[CH2-]C(=O)CC=Cc1cccc(OC(C)=O)c1	205.5
[CH2]C(=O)Oc1cccc(C=CCC(C)=O)c1	[CH2-]C(=O)Oc1cccc(C=CCC(C)=O)c1	237.2